Heats of reaction, calculated (isolated molecules, 298.15 K, from a machine-learned potential, ±0.6 kcal/mol)

{"reaction": "O=S(=O)(O)CCCl + C → CCCl + CS(=O)(=O)O", "type": "exchange of groups with methane", "heat_of_reaction_kcal_per_mol": 1.5}
{"reaction": "O=S(=O)(O)CCCl + ClCl → O=S(=O)(O)C(Cl)CCl + Cl", "type": "chlorination of a saturated carbon", "heat_of_reaction_kcal_per_mol": -23.2}
{"reaction": "O=S(=O)(O)CCCl + O → O=S(=O)(O)CCO + Cl", "type": "exchange of chlorine for hydroxyl", "heat_of_reaction_kcal_per_mol": 2.5}
{"reaction": "O=S(=O)(O)CCCl + ClCl → O=S(=O)(O)CC(Cl)Cl + Cl", "type": "chlorination of a saturated carbon", "heat_of_reaction_kcal_per_mol": -23.1}
{"reaction": "O=S(=O)(O)CCO + C → CCO + CS(=O)(=O)O", "type": "exchange of groups with methane", "heat_of_reaction_kcal_per_mol": 5.3}
{"reaction": "O=S(=O)(O)CCO + C → CCS(=O)(=O)O + CO", "type": "exchange of groups with methane", "heat_of_reaction_kcal_per_mol": 7.4}
{"reaction": "O=S(=O)(O)CCO → O=CCS(=O)(=O)O + [H][H]", "type": "loss of hydrogen from the alcohol", "heat_of_reaction_kcal_per_mol": 21.6}
{"reaction": "O=S(=O)(O)CCO + ClCl → O=S(=O)(O)CC(O)Cl + Cl", "type": "chlorination of a saturated carbon", "heat_of_reaction_kcal_per_mol": -32.2}
{"reaction": "O=S(=O)(O)CCl + O → O=S(=O)(O)CO + Cl", "type": "exchange of chlorine for hydroxyl", "heat_of_reaction_kcal_per_mol": 1.3}
{"reaction": "O=S(=O)(O)CCl + ClCl → O=S(=O)(O)C(Cl)Cl + Cl", "type": "chlorination of a saturated carbon", "heat_of_reaction_kcal_per_mol": -21.3}
{"reaction": "O=S(=O)(O)CF + ClCl → O=S(=O)(O)C(F)Cl + Cl", "type": "chlorination of a saturated carbon", "heat_of_reaction_kcal_per_mol": -25.0}
{"reaction": "O=S(=O)(O)CO → O=CS(=O)(=O)O + [H][H]", "type": "loss of hydrogen from the alcohol", "heat_of_reaction_kcal_per_mol": 28.2}
{"reaction": "O=S(=O)(O)CO + ClCl → O=S(=O)(O)C(O)Cl + Cl", "type": "chlorination of a saturated carbon", "heat_of_reaction_kcal_per_mol": -27.0}
{"reaction": "O=S(=O)(O)CS + ClCl → O=S(=O)(O)C(S)Cl + Cl", "type": "chlorination of a saturated carbon", "heat_of_reaction_kcal_per_mol": -22.0}
{"reaction": "O=S(=O)(O)C[SiH3] + ClCl → O=S(=O)(O)C([SiH3])Cl + Cl", "type": "chlorination of a saturated carbon", "heat_of_reaction_kcal_per_mol": -22.9}
{"reaction": "O=[N+]([O-])CS(=O)(=O)O + ClCl → O=[N+]([O-])C(Cl)S(=O)(=O)O + Cl", "type": "chlorination of a saturated carbon", "heat_of_reaction_kcal_per_mol": -20.1}
{"reaction": "O=[N+]([O-])CS(=O)(=O)O + 3 [H][H] → NCS(=O)(=O)O + 2 O", "type": "reduction of the nitro group with hydrogen", "heat_of_reaction_kcal_per_mol": -113.3}
{"reaction": "C#CCCS(C)(=O)=O + ClCl → C#CC(Cl)CS(C)(=O)=O + Cl", "type": "chlorination of a saturated carbon", "heat_of_reaction_kcal_per_mol": -24.7}
{"reaction": "C#CCCS(C)(=O)=O + [H][H] → C=CCCS(C)(=O)=O", "type": "hydrogenation of the C#C bond to C=C", "heat_of_reaction_kcal_per_mol": -40.5}
{"reaction": "C#CCCS(C)(=O)=O + ClCl → C#CCCS(=O)(=O)CCl + Cl", "type": "chlorination of a saturated carbon", "heat_of_reaction_kcal_per_mol": -23.3}
{"reaction": "C#CCCS(C)(=O)=O + C → C#CC + CCS(C)(=O)=O", "type": "exchange of groups with methane", "heat_of_reaction_kcal_per_mol": 1.0}
{"reaction": "C=CCCS(C)(=O)=O + ClCl → C=CC(Cl)CS(C)(=O)=O + Cl", "type": "chlorination of a saturated carbon", "heat_of_reaction_kcal_per_mol": -28.6}
{"reaction": "C=CCCS(C)(=O)=O + [H][H] → CCCCS(C)(=O)=O", "type": "hydrogenation of the C=C bond", "heat_of_reaction_kcal_per_mol": -30.6}
{"reaction": "C=CCCS(C)(=O)=O + BrBr → CS(=O)(=O)CCC(Br)CBr", "type": "addition of bromine to the C=C bond", "heat_of_reaction_kcal_per_mol": -29.7}
{"reaction": "C=CCCS(C)(=O)=O + Cl → CC(Cl)CCS(C)(=O)=O", "type": "addition of hydrogen chloride to the C=C bond", "heat_of_reaction_kcal_per_mol": -18.5}
{"reaction": "CC#CCS(C)(=O)=O + C → C#CC + CCS(C)(=O)=O", "type": "exchange of groups with methane", "heat_of_reaction_kcal_per_mol": 3.8}
{"reaction": "CC#CCS(C)(=O)=O + ClCl → CS(=O)(=O)CC#CCCl + Cl", "type": "chlorination of a saturated carbon", "heat_of_reaction_kcal_per_mol": -23.7}
{"reaction": "CC#CCS(C)(=O)=O + ClCl → CC#CC(Cl)S(C)(=O)=O + Cl", "type": "chlorination of a saturated carbon", "heat_of_reaction_kcal_per_mol": -23.0}
{"reaction": "CC#CCS(C)(=O)=O + [H][H] → CC=CCS(C)(=O)=O", "type": "hydrogenation of the C#C bond to C=C", "heat_of_reaction_kcal_per_mol": -41.1}
{"reaction": "CC(=O)CCS(C)(=O)=O + NO → CC(CCS(C)(=O)=O)=NO + O", "type": "oxime formation", "heat_of_reaction_kcal_per_mol": -9.9}
{"reaction": "CC(=O)CCS(C)(=O)=O + C → CC=O + CCCS(C)(=O)=O", "type": "exchange of groups with methane", "heat_of_reaction_kcal_per_mol": 10.7}
{"reaction": "CC(=O)CCS(C)(=O)=O + [H][H] → CC(O)CCS(C)(=O)=O", "type": "hydrogenation of the C=O bond", "heat_of_reaction_kcal_per_mol": -14.3}
{"reaction": "CC(=O)CCS(C)(=O)=O + ClCl → CC(=O)CCS(=O)(=O)CCl + Cl", "type": "chlorination of a saturated carbon", "heat_of_reaction_kcal_per_mol": -22.2}